Calculated bond lengths and angles of C[C@@H]1C[C@@H](C#Cc2ncns2)O[C@@H](O)[C@]1(O)C(F)(F)F (gas phase, atoms numbered as in the SMILES, hydrogens last):

bond	length (Å)
C1-C2	1.529
C2-C3	1.531
C3-C4	1.524
C4-C5	1.459
C5#C6	1.207
C6-C7	1.417
C7:N8	1.316
N8:C9	1.360
C9:N10	1.316
N10:S11	1.641
C4-O12	1.426
O12-C13	1.407
C13-O14	1.389
C13-C15	1.538
C15-O16	1.403
C15-C17	1.540
C17-F18	1.330
C17-F19	1.342
C17-F20	1.337
C15-C2	1.538
S11:C7	1.716

angle	value (degrees)
C1-C2-C3	111.5
C1-C2-C15	115.2
C3-C2-C15	108.3
C2-C3-C4	110.8
C3-C4-C5	111.9
C3-C4-O12	109.5
C5-C4-O12	107.6
C4-C5-C6	177.5
C5-C6-C7	177.7
C6-C7-N8	125.2
C6-C7-S11	123.1
N8-C7-S11	111.7
C7-N8-C9	108.0
N8-C9-N10	120.2